## Binding of pairs of molecules, calculated (gas phase, best geometry found, against the relaxed molecules far apart, from a machine-learned potential, ±0.1 kcal/mol)

pair	binding energy (kcal/mol)	closest contact
methoxide, C[O-] with hydrogen, [H][H]	6.2	O···H 1.82 Å
water, O with acetylene, C#C	2.9	O···H 2.19 Å